# Calculated electron affinities of radicals (gas phase, 298.15 K, machine-learned potential, ±0.02 eV)

radical                       anion                          electron affinity (eV)
[C]#CCNC(N)=S                 [C-]#CCNC(N)=S                 3.821
C#CC[N]C(N)=S                 C#CC[N-]C(N)=S                 3.075
C#CCNC([NH])=S                C#CCNC([NH-])=S                2.923
C=CC=C(Cl)C(=O)[C]1CO1        C=CC=C(Cl)C(=O)[C-]1CO1        2.047
[CH2]C(=O)NC1CN(OC(C)=O)CCO1  [CH2-]C(=O)NC1CN(OC(C)=O)CCO1  1.752
CC(=O)[N]C1CN(OC(C)=O)CCO1    CC(=O)[N-]C1CN(OC(C)=O)CCO1    3.185
[CH2]C(=O)ON1CCOC(NC(C)=O)C1  [CH2-]C(=O)ON1CCOC(NC(C)=O)C1  2.218